Calculated conformers (gas phase, atoms numbered as in the SMILES, hydrogens last, from a machine-learned potential, ±0.004 eV)

**C=CCC(=O)/C=C/[C@H](O)B(O)O**

{"conformer": "1", "shape": "C1-C2-C3-C4 114°; C2-C3-C4-O5 -105°; C3-C4-C6-C7 7°; C6-C7-C8-O9 -130°; C7-C8-O9-H21 61°; hydrogen bond O11-H···O9 2.11 Å", "relative_energy_ev": 0.000}
{"conformer": "2", "shape": "C1-C2-C3-C4 -123°; C2-C3-C4-O5 -91°; C3-C4-C6-C7 -4°; C6-C7-C8-O9 -145°; C7-C8-O9-H21 -140°; hydrogen bond O9-H···O12 2.17 Å", "relative_energy_ev": 0.046}
{"conformer": "3", "shape": "C1-C2-C3-C4 110°; C2-C3-C4-O5 -105°; C3-C4-C6-C7 8°; C6-C7-C8-O9 -136°; C7-C8-O9-H21 65°; hydrogen bond O11-H···O9 2.13 Å", "relative_energy_ev": 0.070}

**C=CCC(=O)/C=C\[C@H](O)B(O)O**

{"conformer": "1", "shape": "C1-C2-C3-C4 -115°; C2-C3-C4-O5 -100°; C3-C4-C6-C7 156°; C6-C7-C8-O9 -151°; C7-C8-O9-H21 -117°; hydrogen bond O9-H···O11 2.13 Å; hydrogen bond O12-H···O5 1.80 Å", "relative_energy_ev": 0.000}
{"conformer": "2", "shape": "C1-C2-C3-C4 117°; C2-C3-C4-O5 104°; C3-C4-C6-C7 154°; C6-C7-C8-O9 -151°; C7-C8-O9-H21 -120°; hydrogen bond O9-H···O11 2.13 Å; hydrogen bond O12-H···O5 1.80 Å", "relative_energy_ev": 0.014}
{"conformer": "3", "shape": "C1-C2-C3-C4 117°; C2-C3-C4-O5 102°; C3-C4-C6-C7 -162°; C6-C7-C8-O9 38°; C7-C8-O9-H21 -67°; hydrogen bond O9-H···O5 1.93 Å; hydrogen bond O12-H···O5 1.91 Å", "relative_energy_ev": 0.151}

**CC(=O)[C@H]1N[C@H](NC[C@H]2CCC[C@@H]3CNCC[C@H]32)CCO1**

{"conformer": "1", "shape": "C1-C2-C4-N5 -83°; N5-C6-N7-C8 69°; C6-N7-C8-C9 -169°; N7-C8-C9-C10 64°", "relative_energy_ev": 0.000}
{"conformer": "2", "shape": "C1-C2-C4-N5 -175°; N5-C6-N7-C8 77°; C6-N7-C8-C9 -173°; N7-C8-C9-C10 66°", "relative_energy_ev": 0.022}
{"conformer": "3", "shape": "C1-C2-C4-N5 -178°; N5-C6-N7-C8 -59°; C6-N7-C8-C9 -176°; N7-C8-C9-C10 162°", "relative_energy_ev": 0.023}
{"conformer": "4", "shape": "C1-C2-C4-N5 -149°; N5-C6-N7-C8 172°; C6-N7-C8-C9 -178°; N7-C8-C9-C10 65°", "relative_energy_ev": 0.024}
{"conformer": "5", "shape": "C1-C2-C4-N5 -175°; N5-C6-N7-C8 -66°; C6-N7-C8-C9 169°; N7-C8-C9-C10 170°", "relative_energy_ev": 0.087}

**CC(=O)[C@H]1N[C@H](NC[C@@H]2CCC[C@H]3CNCC[C@@H]32)CCO1**

{"conformer": "1", "shape": "C1-C2-C4-N5 -167°; N5-C6-N7-C8 175°; C6-N7-C8-C9 -174°; N7-C8-C9-C10 -154°", "relative_energy_ev": 0.000}
{"conformer": "2", "shape": "C1-C2-C4-N5 -165°; N5-C6-N7-C8 76°; C6-N7-C8-C9 177°; N7-C8-C9-C10 -155°", "relative_energy_ev": 0.091}
{"conformer": "3", "shape": "C1-C2-C4-N5 -176°; N5-C6-N7-C8 76°; C6-N7-C8-C9 -174°; N7-C8-C9-C10 -58°", "relative_energy_ev": 0.147}
{"conformer": "4", "shape": "C1-C2-C4-N5 48°; N5-C6-N7-C8 69°; C6-N7-C8-C9 62°; N7-C8-C9-C10 -162°", "relative_energy_ev": 0.158}

**OCC[C@H]1C[C@H]1C1CC1**

{"conformer": "1", "shape": "H10-O1-C2-C3 -43°; O1-C2-C3-C4 70°; C2-C3-C4-C5 -159°; C5-C6-C7-C8 -175°", "relative_energy_ev": 0.000}
{"conformer": "2", "shape": "H10-O1-C2-C3 53°; O1-C2-C3-C4 -64°; C2-C3-C4-C5 87°; C5-C6-C7-C8 -72°", "relative_energy_ev": 0.020}
{"conformer": "3", "shape": "H10-O1-C2-C3 52°; O1-C2-C3-C4 -64°; C2-C3-C4-C5 88°; C5-C6-C7-C8 -115°", "relative_energy_ev": 0.033}
{"conformer": "4", "shape": "H10-O1-C2-C3 -61°; O1-C2-C3-C4 -176°; C2-C3-C4-C5 -154°; C5-C6-C7-C8 3°", "relative_energy_ev": 0.049}
{"conformer": "5", "shape": "H10-O1-C2-C3 -177°; O1-C2-C3-C4 -179°; C2-C3-C4-C5 -152°; C5-C6-C7-C8 176°", "relative_energy_ev": 0.049}

**C#Cc1cccc(C(=O)CC(=O)OC)c1**

{"conformer": "1", "shape": "C6-C7-C8-O9 -7°; C7-C8-C10-C11 -61°; C8-C10-C11-O12 136°; C10-C11-O13-C14 180°", "relative_energy_ev": 0.000}
{"conformer": "2", "shape": "C6-C7-C8-O9 -172°; C7-C8-C10-C11 61°; C8-C10-C11-O12 -132°; C10-C11-O13-C14 -180°", "relative_energy_ev": 0.001}
{"conformer": "3", "shape": "C6-C7-C8-O9 -7°; C7-C8-C10-C11 -63°; C8-C10-C11-O12 -39°; C10-C11-O13-C14 179°", "relative_energy_ev": 0.016}
{"conformer": "4", "shape": "C6-C7-C8-O9 178°; C7-C8-C10-C11 -179°; C8-C10-C11-O12 -98°; C10-C11-O13-C14 -175°", "relative_energy_ev": 0.021}